**Conformers (computed, gas phase, atoms numbered as in the SMILES, hydrogens last, from a machine-learned potential, ±0.1 kcal/mol)**

**CC(C)[C@@H]1C[C@H]1S**

| conformer | shape | relative energy (kcal/mol) |
| --- | --- | --- |
| 1 | C1-C2-C4-C5 -84°; C5-C6-S7-H19 -75° | 0.00 |
| 2 | C1-C2-C4-C5 -82°; C5-C6-S7-H19 144° | 0.04 |
| 3 | C1-C2-C4-C5 150°; C5-C6-S7-H19 -76° | 1.47 |
| 4 | C1-C2-C4-C5 151°; C5-C6-S7-H19 143° | 1.58 |
| 5 | C1-C2-C4-C5 45°; C5-C6-S7-H19 -73° | 1.62 |

**CC(C)[C@@H]1C[C@@H]1S(C)(=O)=O**

| conformer | shape | relative energy (kcal/mol) |
| --- | --- | --- |
| 1 | C1-C2-C4-C5 -84°; C5-C6-S7-C8 89° | 0.00 |
| 2 | C1-C2-C4-C5 -69°; C5-C6-S7-C8 -146° | 0.78 |

**CC(C)[C@@H]1C[C@H]1S(C)(=O)=O**

| conformer | shape | relative energy (kcal/mol) |
| --- | --- | --- |
| 1 | C1-C2-C4-C5 -86°; C5-C6-S7-C8 -82° | 0.00 |
| 2 | C1-C2-C4-C5 153°; C5-C6-S7-C8 148° | 0.10 |
| 3 | C1-C2-C4-C5 150°; C5-C6-S7-C8 -80° | 1.21 |
| 4 | C1-C2-C4-C5 28°; C5-C6-S7-C8 148° | 1.34 |
| 5 | C1-C2-C4-C5 -83°; C5-C6-S7-C8 -80° | 1.55 |

**CC(C)[C@@H]1C[C@@H]1[S@](C)=O**

| conformer | shape | relative energy (kcal/mol) |
| --- | --- | --- |
| 1 | C1-C2-C4-C5 -86°; C5-C6-S7-C8 90° | 0.00 |
| 2 | C1-C2-C4-C5 -81°; C5-C6-S7-C8 -176° | 1.25 |

**CC(C)[C@@H]1C[C@H]1[S@@](C)=O**

| conformer | shape | relative energy (kcal/mol) |
| --- | --- | --- |
| 1 | C1-C2-C4-C5 -84°; C5-C6-S7-C8 -79° | 0.00 |
| 2 | C1-C2-C4-C5 152°; C5-C6-S7-C8 158° | 0.95 |
| 3 | C1-C2-C4-C5 151°; C5-C6-S7-C8 -79° | 1.25 |
| 4 | C1-C2-C4-C5 42°; C5-C6-S7-C8 -78° | 1.40 |
| 5 | C1-C2-C4-C5 150°; C5-C6-S7-C8 158° | 2.20 |

**CC(C)[C@@H]1C[C@H]1[S@](C)=O**

| conformer | shape | relative energy (kcal/mol) |
| --- | --- | --- |
| 1 | C1-C2-C4-C5 -83°; C5-C6-S7-C8 148° | 0.00 |
| 2 | C1-C2-C4-C5 -84°; C5-C6-S7-C8 -92° | 0.87 |
| 3 | C1-C2-C4-C5 30°; C5-C6-S7-C8 149° | 1.21 |
| 4 | C1-C2-C4-C5 -85°; C5-C6-S7-C8 148° | 1.56 |
| 5 | C1-C2-C4-C5 159°; C5-C6-S7-C8 -91° | 2.22 |